## Enthalpies of isomers, calculated (isolated molecules, 298.15 K)

### C5H11NOS (±0.18 kcal/mol)

isomer: ΔH relative to the lowest isomer listed (kcal/mol)
- CN[C@H]1CCO[C@@H]1S: 0.0
- CN[C@H]1CCO[C@H]1S: 0.2

### C4H7F2NO3 (±0.5 kcal/mol)

- COCN(C(=O)O)C(F)F: 0.0
- ONC(F)(F)CO[C@H]1CO1: 74.5

### C11H13N3O2S (±0.3 kcal/mol)

- O=[N+]([O-])[C@H]1CCCSC[C@H]1C#Cc1cn[nH]c1: 0.0
- O=[N+]([O-])[C@H]1CCCSC[C@@H]1C#Cc1cn[nH]c1: 0.2

### C5H12NOP (±0.18 kcal/mol)

- CP(C)[C@H]1N[C@@H]1CO: 0.0
- CP(C)[C@H]1N[C@H]1CO: 2.4

### C5H8N2O (±0.18 kcal/mol)

- C[C@](N)(C#N)[C@H]1CO1: 0.0
- C[C@](N)(C#N)[C@@H]1CO1: 0.0

### C9H14O4 (±0.2 kcal/mol)

- CC(=O)O[C@H]1CCCC[C@@H]1C(=O)O: 0.0
- CC(=O)O[C@H]1CCCC[C@H]1C(=O)O: 0.5